Effects of one substituent, calculated (isolated molecules, 298.15 K, from a machine-learned potential, ±0.6 kcal/mol)

Bond dissociation enthalpy

| substituent | molecule | product | bond dissociation enthalpy (kcal/mol) |
| --- | --- | --- | --- |
| ethynyl | C#CC(NC(=O)c1ccccc1)C(C)C | C#C[CH]C(C)C + [NH]C(=O)c1ccccc1 | 83.1 |
| cyano | CC(C)C(C#N)NC(=O)c1ccccc1 | CC(C)[CH]C#N + [NH]C(=O)c1ccccc1 | 85.6 |
| formyl | CC(C)C(C=O)NC(=O)c1ccccc1 | CC(C)[CH]C=O + [NH]C(=O)c1ccccc1 | 87.1 |
| acetyl | CC(=O)C(NC(=O)c1ccccc1)C(C)C | CC(=O)[CH]C(C)C + [NH]C(=O)c1ccccc1 | 88.9 |
| carboxy | CC(C)C(NC(=O)c1ccccc1)C(=O)O | CC(C)[CH]C(=O)O + [NH]C(=O)c1ccccc1 | 89.3 |
| mercapto | CC(C)C(S)NC(=O)c1ccccc1 | CC(C)[CH]S + [NH]C(=O)c1ccccc1 | 89.5 |
| methylthio | CSC(NC(=O)c1ccccc1)C(C)C | CS[CH]C(C)C + [NH]C(=O)c1ccccc1 | 89.9 |
| methoxycarbonyl | COC(=O)C(NC(=O)c1ccccc1)C(C)C | COC(=O)[CH]C(C)C + [NH]C(=O)c1ccccc1 | 90.1 |
| dimethylamino | CC(C)C(NC(=O)c1ccccc1)N(C)C | CC(C)[CH]N(C)C + [NH]C(=O)c1ccccc1 | 90.5 |
| amino | CC(C)C(N)NC(=O)c1ccccc1 | CC(C)[CH]N + [NH]C(=O)c1ccccc1 | 92.0 |
| tert-butyl | CC(C)C(NC(=O)c1ccccc1)C(C)(C)C | CC(C)[CH]C(C)(C)C + [NH]C(=O)c1ccccc1 | 92.6 |
| acetamido | CC(=O)NC(NC(=O)c1ccccc1)C(C)C | CC(=O)N[CH]C(C)C + [NH]C(=O)c1ccccc1 | 92.7 |
| chloro | CC(C)C(Cl)NC(=O)c1ccccc1 | CC(C)[CH]Cl + [NH]C(=O)c1ccccc1 | 94.0 |
| ethyl | CCC(NC(=O)c1ccccc1)C(C)C | CC[CH]C(C)C + [NH]C(=O)c1ccccc1 | 94.8 |
| isopropyl | CC(C)C(NC(=O)c1ccccc1)C(C)C | CC(C)[CH]C(C)C + [NH]C(=O)c1ccccc1 | 95.0 |
| methoxy | COC(NC(=O)c1ccccc1)C(C)C | CO[CH]C(C)C + [NH]C(=O)c1ccccc1 | 95.8 |
| acetoxy | CC(=O)OC(NC(=O)c1ccccc1)C(C)C | CC(=O)O[CH]C(C)C + [NH]C(=O)c1ccccc1 | 96.9 |
| methylsulfonyl | CC(C)C(NC(=O)c1ccccc1)S(C)(=O)=O | CC(C)[CH]S(C)(=O)=O + [NH]C(=O)c1ccccc1 | 97.0 |
| hydroxy | CC(C)C(O)NC(=O)c1ccccc1 | CC(C)[CH]O + [NH]C(=O)c1ccccc1 | 97.8 |
| fluoro | CC(C)C(F)NC(=O)c1ccccc1 | CC(C)[CH]F + [NH]C(=O)c1ccccc1 | 99.6 |

| substituent | molecule | product | bond dissociation enthalpy (kcal/mol) |
| --- | --- | --- | --- |
| ethynyl | C#CCN(C)C(=O)CCCl | C#C[CH]N(C)C(=O)CCCl + [H] | 81.6 |
| 4-methylphenyl | Cc1ccc(CN(C)C(=O)CCCl)cc1 | Cc1ccc([CH]N(C)C(=O)CCCl)cc1 + [H] | 85.3 |
| methoxycarbonyl | COC(=O)CN(C)C(=O)CCCl | COC(=O)[CH]N(C)C(=O)CCCl + [H] | 87.5 |
| cyclobutyl | CN(CC1CCC1)C(=O)CCCl | CN([CH]C1CCC1)C(=O)CCCl + [H] | 92.0 |
| H | CN(C)C(=O)CCCl | [CH2]N(C)C(=O)CCCl + [H] | 92.2 |
| hydroxy | CN(CO)C(=O)CCCl | CN([CH]O)C(=O)CCCl + [H] | 96.6 |

Deprotonation enthalpy

| substituent | molecule | product | deprotonation enthalpy (kcal/mol) |
| --- | --- | --- | --- |
| cyano | N#Cc1cccc(NC(=O)CCl)c1 | N#Cc1cccc([N-]C(=O)CCl)c1 | 334.0 |
| formyl | O=Cc1cccc(NC(=O)CCl)c1 | O=Cc1cccc([N-]C(=O)CCl)c1 | 337.0 |
| acetyl | CC(=O)c1cccc(NC(=O)CCl)c1 | CC(=O)c1cccc([N-]C(=O)CCl)c1 | 338.0 |
| carboxy | O=C(CCl)Nc1cccc(C(=O)O)c1 | O=C(CCl)[N-]c1cccc(C(=O)O)c1 | 338.2 |
| chloro | O=C(CCl)Nc1cccc(Cl)c1 | O=C(CCl)[N-]c1cccc(Cl)c1 | 338.4 |
| acetoxy | CC(=O)Oc1cccc(NC(=O)CCl)c1 | CC(=O)Oc1cccc([N-]C(=O)CCl)c1 | 339.0 |
| fluoro | O=C(CCl)Nc1cccc(F)c1 | O=C(CCl)[N-]c1cccc(F)c1 | 340.1 |
| ethynyl | C#Cc1cccc(NC(=O)CCl)c1 | C#Cc1cccc([N-]C(=O)CCl)c1 | 340.6 |
| hydroxymethyl | O=C(CCl)Nc1cccc(CO)c1 | O=C(CCl)[N-]c1cccc(CO)c1 | 341.1 |
| methylthio | CSc1cccc(NC(=O)CCl)c1 | CSc1cccc([N-]C(=O)CCl)c1 | 341.5 |
| phenyl | O=C(CCl)Nc1cccc(-c2ccccc2)c1 | O=C(CCl)[N-]c1cccc(-c2ccccc2)c1 | 341.9 |
| benzyl | O=C(CCl)Nc1cccc(Cc2ccccc2)c1 | O=C(CCl)[N-]c1cccc(Cc2ccccc2)c1 | 342.0 |
| hydroxy | O=C(CCl)Nc1cccc(O)c1 | O=C(CCl)[N-]c1cccc(O)c1 | 342.2 |
| aminomethyl | NCc1cccc(NC(=O)CCl)c1 | NCc1cccc([N-]C(=O)CCl)c1 | 342.4 |
| vinyl | C=Cc1cccc(NC(=O)CCl)c1 | C=Cc1cccc([N-]C(=O)CCl)c1 | 342.7 |
| tert-butyl | CC(C)(C)c1cccc(NC(=O)CCl)c1 | CC(C)(C)c1cccc([N-]C(=O)CCl)c1 | 344.0 |
| isopropyl | CC(C)c1cccc(NC(=O)CCl)c1 | CC(C)c1cccc([N-]C(=O)CCl)c1 | 344.1 |
| ethyl | CCc1cccc(NC(=O)CCl)c1 | CCc1cccc([N-]C(=O)CCl)c1 | 344.1 |
| dimethylamino | CN(C)c1cccc(NC(=O)CCl)c1 | CN(C)c1cccc([N-]C(=O)CCl)c1 | 345.3 |
| amino | Nc1cccc(NC(=O)CCl)c1 | Nc1cccc([N-]C(=O)CCl)c1 | 345.5 |